Calculated tautomers (isolated molecules, 298.15 K, from a machine-learned potential, ±4 kJ/mol):

tautomer A	tautomer B	ΔH (A to B) (kJ/mol)	ΔG (A to B) (kJ/mol)
ON=C=C1C=C(COC23CCCCC2CCNC3)C=CN1	ON=Cc1cc(COC23CCCCC2CCNC3)ccn1	-190.0	-187.3
O=NC=C1C=C(COC23CCCCC2CCNC3)C=CN1	ON=Cc1cc(COC23CCCCC2CCNC3)ccn1	-90.5	-92.1
O=NCc1cc(COC23CCCCC2CCNC3)ccn1	ON=Cc1cc(COC23CCCCC2CCNC3)ccn1	-77.7	-76.2